Isomers (computed, isolated molecules, 298.15 K)

**C14H17N3O2 (±0.04 eV)**

isomer: enthalpy above the lowest of these (eV)
O=C(OC1CCCCCC1)c1nc2cccnc2[nH]1: 0.000
CN(C)CN(C)c1cc(C(=O)O)c2cnccc2c1: 0.864
CNc1ccc(OC(=O)c2cc(C)ccc2NC)[nH]1: 0.966
C[C@H](CC#N)[C@]1(C=O)CO[C@@H]2c3[nH]cnc3C[C@@H]2C1: 1.732

**C10H15N3O3 (±0.011 eV)**

O=[N+]([O-])c1cc[nH]c1C[C@H]1CCNC[C@H]1O: 0.000
O=[N+]([O-])c1cc[nH]c1C[C@H]1CCNC[C@@H]1O: 0.005